Geometry, computed (isolated molecules, Å, at the energy minimum)

23
C6H13O3P
C 1.107 1.004 0.696
H 1.723 -3.279 -0.951
O 1.633 -1.558 0.342
C -0.138 -3.510 -0.567
H -1.467 -1.886 -0.015
H -0.718 -1.706 -1.593
H -1.704 3.370 1.579
C -0.087 2.901 -0.985
H -1.720 1.667 1.073
H -0.945 -4.110 -0.980
C 0.531 -1.175 0.025
H 0.037 -3.840 0.461
C -1.140 2.438 1.577
P 0.474 2.729 0.753
H -0.973 2.146 2.613
H -0.618 3.846 -1.092
H -0.743 2.085 -1.285
O 0.997 -3.749 -1.372
H 2.006 0.967 0.081
H 1.382 0.680 1.699
O 0.125 0.095 0.157
C -0.542 -2.046 -0.571
H 0.779 2.929 -1.646

Structure: CP(C)COC(=O)CCO